## Acidities, computed (gas phase, 298.15 K, from a machine-learned potential, ±0.6 kcal/mol)

### Nc1cccc(C(=O)NCC(=O)O)c1

ion formed	atom	deprotonation enthalpy (kcal/mol)
Nc1cccc(C(=O)NCC(=O)[O-])c1	O	330.9
Nc1cccc(C(=O)[N-]CC(=O)O)c1	N	335.1
[NH-]c1cccc(C(=O)NCC(=O)O)c1	N	352.4
Nc1cccc(C(=O)N[CH-]C(=O)O)c1	C	354.3

### COC(=O)c1nccc(CO)n1

ion formed	atom	deprotonation enthalpy (kcal/mol)
COC(=O)c1nccc(C[O-])n1	O	360.1

### O=C(Nc1ccc2cnccc2c1)n1ccnc1

ion formed	atom	deprotonation enthalpy (kcal/mol)
O=C([N-]c1ccc2cnccc2c1)n1ccnc1	N	321.6

### C=CC1CCCCC1S

ion formed	atom	deprotonation enthalpy (kcal/mol)
C=CC1CCCCC1[S-]	S	350.6

### SC1C=CCC=C1

ion formed	atom	deprotonation enthalpy (kcal/mol)
[S-]C1C=CCC=C1	S	350.6

### C#CCC=COC(C=C)OC(C)=O

ion formed	atom	deprotonation enthalpy (kcal/mol)
C#CCC=COC(C=C)OC([CH2-])=O	C	359.1
[C-]#CCC=COC(C=C)OC(C)=O	C	373.1

### O=C(NCC(F)(F)F)c1cccc(O)c1

ion formed	atom	deprotonation enthalpy (kcal/mol)
O=C(NCC(F)(F)F)c1cccc([O-])c1	O	338.7
O=C([N-]CC(F)(F)F)c1cccc(O)c1	N	340.0